One bond to hydrogen stretched or pressed, calculated positions (Å) and forces (eV/Å, ±0.009). Atoms in the order of the SMILES, hydrogens last

molecule,bond,relaxed length (Å),length (Å),"force on H, away from its neighbour (eV/Å)",energy above the relaxed shape (eV)
C=C(C)C[C@@H](O)[C@H](O)CF,C4–H16,1.091,0.961,6.313,0.361

C=C(C)C[C@@H](O)[C@H](O)CF

23
positions, forces
C -2.233 1.194 0.527 0.029 0.001 0.016
C -0.919 1.370 0.688 0.076 0.093 -0.035
C -0.225 2.620 0.234 -0.034 0.033 0.011
C -0.064 0.319 1.339 3.464 4.258 -2.360
C 0.929 -0.353 0.388 0.092 0.090 -0.075
O 1.787 -1.228 1.101 -0.033 -0.015 0.024
C 0.219 -1.108 -0.726 0.008 -0.008 0.020
O -0.495 -2.168 -0.104 0.009 0.028 0.028
C 1.199 -1.661 -1.729 -0.008 -0.001 -0.021
F 0.486 -2.417 -2.661 0.005 0.004 0.009
H -2.848 1.954 0.065 0.000 -0.007 0.001
H -2.720 0.287 0.858 -0.010 -0.015 -0.001
H 0.309 3.087 1.064 -0.008 -0.014 -0.016
H -0.935 3.340 -0.170 0.009 -0.001 0.000
H 0.515 2.408 -0.539 0.012 -0.009 -0.004
H -0.620 -0.365 1.721 -3.680 -4.482 2.495
H 0.523 0.762 2.146 0.054 0.072 -0.053
H 1.581 0.398 -0.060 0.006 -0.012 -0.017
H 1.246 -1.982 1.359 0.023 -0.004 -0.008
H -0.477 -0.434 -1.234 -0.004 -0.002 -0.007
H -0.809 -2.752 -0.798 -0.010 -0.011 -0.010
H 1.922 -2.317 -1.253 0.000 0.001 0.000
H 1.706 -0.861 -2.267 0.003 -0.001 0.003